Reaction thermochemistry, computed (gas phase, 298.15 K, ±3 kJ/mol)

{"reaction": "N#CC1CN(CN)CCO1 + ClCl (chlorine) → N#CC1CN(CN)CC(Cl)O1 + Cl (hydrogen chloride)", "type": "chlorination of a saturated carbon", "heat_of_reaction_kj_per_mol": -130.0, "delta_g_kj_per_mol": -127.9}
{"reaction": "CC(C)(C)C=CCC=O + Br (hydrogen bromide) → CC(C)(C)CC(Br)CC=O", "type": "addition of hydrogen bromide to the C=C bond", "heat_of_reaction_kj_per_mol": -64.6, "delta_g_kj_per_mol": -15.8}
{"reaction": "CC(=O)CCO[SiH2]c1ccc([N+](=O)[O-])cc1 + CO (methanol) → COC(C)(O)CCO[SiH2]c1ccc([N+](=O)[O-])cc1", "type": "addition of methanol to the carbonyl group", "heat_of_reaction_kj_per_mol": -36.8, "delta_g_kj_per_mol": 21.0}